Computed positions (Å), a relaxed molecule. Atoms in no particular order

21
C5H11BO4
H -0.902 1.253 0.359
H 0.448 -0.340 1.852
C -0.143 -0.702 -0.192
C -0.472 0.760 -0.517
H 1.828 -2.234 1.864
H 0.338 -1.143 -1.075
O 1.580 2.068 0.054
B -1.456 -1.560 0.070
O 1.159 -2.178 1.181
C 0.865 -0.792 0.947
H 0.019 3.489 -0.188
H -1.232 0.785 -1.298
O -2.620 -1.152 -0.516
H 1.400 3.615 -1.394
O -1.470 -2.685 0.831
H 1.256 1.155 -1.823
C 0.817 2.993 -0.727
C 0.714 1.557 -0.971
H -3.334 -1.762 -0.319
H -0.580 -2.870 1.160
H 1.784 -0.259 0.700

Bonds of each atom but hydrogen, with their lengths:
C3: C4 1.533, H6 1.098, B8 1.590, C10 1.524
C4: H1 1.093, C3 1.533, H12 1.090, C18 1.499
O7: C17 1.431, C18 1.436
B8: C3 1.590, O13 1.366, O15 1.358
O9: H5 0.958, C10 1.436
C10: H2 1.094, C3 1.524, O9 1.436, H21 1.091
O13: B8 1.366, H19 0.960
O15: B8 1.358, H20 0.967
C17: O7 1.431, H11 1.083, H14 1.082, C18 1.460
C18: C4 1.499, O7 1.436, H16 1.087, C17 1.460

SMILES: OC[C@H](C[C@H]1CO1)B(O)O

Atoms in the order of the SMILES: O9, C10, C3, C4, C18, C17, O7, B8, O15, O13